## Effects of one substituent, computed (gas phase, 298.15 K, ±0.02 eV)

### Bond dissociation enthalpy

substituent: molecule | product | bond dissociation enthalpy (eV)
- cyano: N#Cc1ccccc1C(=O)O | N#Cc1[c]cccc1C(=O)O + [H] | 4.977
- carbamoyl: NC(=O)c1ccccc1C(=O)O | NC(=O)c1[c]cccc1C(=O)O + [H] | 4.823
- ethyl: CCc1ccccc1C(=O)O | CCc1[c]cccc1C(=O)O + [H] | 4.890
- bromo: O=C(O)c1ccccc1Br | O=C(O)c1ccc[c]c1Br + [H] | 4.943
- nitro: O=C(O)c1ccccc1[N+](=O)[O-] | O=C(O)c1ccc[c]c1[N+](=O)[O-] + [H] | 5.021
- chloro: O=C(O)c1ccccc1Cl | O=C(O)c1ccc[c]c1Cl + [H] | 4.971
- H: O=C(O)c1ccccc1 | O=C(O)c1c[c]ccc1 + [H] | 4.902
- phenyl: O=C(O)c1ccccc1-c1ccccc1 | O=C(O)c1ccc[c]c1-c1ccccc1 + [H] | 4.907
- methylthio: CSc1ccccc1C(=O)O | CSc1[c]cccc1C(=O)O + [H] | 4.917
- methoxy: COc1ccccc1C(=O)O | COc1[c]cccc1C(=O)O + [H] | 4.879
- benzyl: O=C(O)c1ccccc1Cc1ccccc1 | O=C(O)c1ccc[c]c1Cc1ccccc1 + [H] | 4.890
- tert-butyl: CC(C)(C)c1ccccc1C(=O)O | CC(C)(C)c1[c]cccc1C(=O)O + [H] | 4.780

- hydroxymethyl: CCNCCO | C[CH]NCCO + [H] | 4.005
- vinyl: C=CCNCC | C=CCN[CH]C + [H] | 3.978
- acetyl: CCNCC(C)=O | C[CH]NCC(C)=O + [H] | 3.964
- trifluoromethyl: CCNCC(F)(F)F | C[CH]NCC(F)(F)F + [H] | 4.003
- isopropyl: CCNCC(C)C | C[CH]NCC(C)C + [H] | 3.957
- tert-butyl: CCNCC(C)(C)C | C[CH]NCC(C)(C)C + [H] | 3.986
- hydroxy: CCNCO | C[CH]NCO + [H] | 3.951
- bromo: CCNCBr | C[CH]NCBr + [H] | 4.050
- chloro: CCNCCl | C[CH]NCCl + [H] | 4.070
- dimethylamino: CCNCN(C)C | C[CH]NCN(C)C + [H] | 3.986
- amino: CCNCN | C[CH]NCN + [H] | 3.974
- formyl: CCNCC=O | C[CH]NCC=O + [H] | 3.969

### Proton affinity

substituent: molecule | product | proton affinity (eV)
- nitro: C=CCC(=O)C[N+](=O)[O-] | C=CCC(=[OH+])C[N+](=O)[O-] | 8.315
- isopropyl: C=CCC(=O)CC(C)C | C=CCC(=[OH+])CC(C)C | 8.869
- methoxy: C=CCC(=O)COC | C=CCC(=[OH+])COC | 8.864
- cyano: C=CCC(=O)CC#N | C=CCC(=[OH+])CC#N | 8.144
- cyclopropyl: C=CCC(=O)CC1CC1 | C=CCC(=[OH+])CC1CC1 | 8.885
- hydroxy: C=CCC(=O)CO | C=CCC(=[OH+])CO | 8.630
- methoxycarbonyl: C=CCC(=O)CC(=O)OC | C=CCC(=[OH+])CC(=O)OC | 9.080
- amino: C=CCC(=O)CN | C=CCC(=[OH+])CN | 8.713
- acetyl: C=CCC(=O)CC(C)=O | C=CCC(=[OH+])CC(C)=O | 9.053
- methyl: C=CCC(=O)CC | C=CCC(=[OH+])CC | 8.767
- benzyl: C=CCC(=O)CCc1ccccc1 | C=CCC(=[OH+])CCc1ccccc1 | 8.969
- bromo: C=CCC(=O)CBr | C=CCC(=[OH+])CBr | 8.510